Conformers, calculated (gas phase, atoms numbered as in the SMILES, hydrogens last, ±0.4 kJ/mol)

C=C[C@]12CCO[C@@H]1SCN[C@@H]2OCOc1nnn[nH]1

conformer: shape | ΔE (kJ/mol)
1: C1-C2-C3-C4 -65°; N10-C11-O12-C13 72°; C11-O12-C13-O14 125°; O12-C13-O14-C15 -70°; C13-O14-C15-N16 -9°; C2 on C3 axial; C4 on C3 equatorial; O6 on C7 equatorial; O12 on C11 equatorial | 0.0
2: C1-C2-C3-C4 -64°; N10-C11-O12-C13 73°; C11-O12-C13-O14 72°; O12-C13-O14-C15 72°; C13-O14-C15-N16 8°; C2 on C3 axial; C4 on C3 equatorial; O6 on C7 equatorial; O12 on C11 equatorial | 2.9
3: C1-C2-C3-C4 90°; N10-C11-O12-C13 72°; C11-O12-C13-O14 125°; O12-C13-O14-C15 -70°; C13-O14-C15-N16 -8°; C2 on C3 axial; C4 on C3 equatorial; O6 on C7 equatorial; O12 on C11 equatorial | 3.2
4: C1-C2-C3-C4 -66°; N10-C11-O12-C13 69°; C11-O12-C13-O14 77°; O12-C13-O14-C15 -177°; C13-O14-C15-N16 -2°; C2 on C3 axial; C4 on C3 equatorial; O6 on C7 equatorial; O12 on C11 equatorial | 8.4
5: C1-C2-C3-C4 -95°; N10-C11-O12-C13 84°; C11-O12-C13-O14 -68°; O12-C13-O14-C15 -62°; C13-O14-C15-N16 -16°; C2 on C3 axial; C4 on C3 equatorial; O6 on C7 equatorial; O12 on C11 equatorial | 12.1

NC[C@]1(S)CN[C@H](O[C@H]2Cc3nsnc3CCO2)C1

1: H20-N1-C2-C3 62°; N1-C2-C3-S4 64°; C2-C3-S4-H24 -169°; N6-C7-O8-C9 77°; C7-O8-C9-C10 163°; hydrogen bond N6-H···O18 2.25 Å | 0.0
2: H20-N1-C2-C3 64°; N1-C2-C3-S4 60°; C2-C3-S4-H24 69°; N6-C7-O8-C9 88°; C7-O8-C9-C10 177° | 3.9
3: H20-N1-C2-C3 -75°; N1-C2-C3-S4 -62°; C2-C3-S4-H24 43°; N6-C7-O8-C9 79°; C7-O8-C9-C10 165°; hydrogen bond N6-H···O18 2.29 Å | 4.4
4: H20-N1-C2-C3 63°; N1-C2-C3-S4 179°; C2-C3-S4-H24 51°; N6-C7-O8-C9 84°; C7-O8-C9-C10 174° | 7.9
5: H20-N1-C2-C3 63°; N1-C2-C3-S4 65°; C2-C3-S4-H24 -169°; N6-C7-O8-C9 167°; C7-O8-C9-C10 169° | 8.4

NC[C@]1(S)CN[C@@H](O[C@H]2Cc3nsnc3CCO2)C1

1: H20-N1-C2-C3 57°; N1-C2-C3-S4 -66°; C2-C3-S4-H24 171°; N6-C7-O8-C9 -149°; C7-O8-C9-C10 173° | 0.0
2: H20-N1-C2-C3 150°; N1-C2-C3-S4 171°; C2-C3-S4-H24 55°; N6-C7-O8-C9 -63°; C7-O8-C9-C10 174° | 0.6
3: H20-N1-C2-C3 -64°; N1-C2-C3-S4 63°; C2-C3-S4-H24 177°; N6-C7-O8-C9 -147°; C7-O8-C9-C10 173° | 1.3
4: H20-N1-C2-C3 63°; N1-C2-C3-S4 59°; C2-C3-S4-H24 76°; N6-C7-O8-C9 -68°; C7-O8-C9-C10 173° | 6.6
5: H20-N1-C2-C3 -75°; N1-C2-C3-S4 57°; C2-C3-S4-H24 135°; N6-C7-O8-C9 -76°; C7-O8-C9-C10 168° | 8.8

NC[C@]1(S)CN[C@@H](O[C@@H]2Cc3nsnc3CCO2)C1

1: H20-N1-C2-C3 66°; N1-C2-C3-S4 -64°; C2-C3-S4-H24 -61°; N6-C7-O8-C9 -89°; C7-O8-C9-C10 -176°; hydrogen bond N6-H···O18 2.24 Å | 0.0
2: H20-N1-C2-C3 -49°; N1-C2-C3-S4 -175°; C2-C3-S4-H24 177°; N6-C7-O8-C9 -74°; C7-O8-C9-C10 -161°; hydrogen bond N6-H···O18 2.28 Å | 8.3
3: H20-N1-C2-C3 -173°; N1-C2-C3-S4 53°; C2-C3-S4-H24 160°; N6-C7-O8-C9 -78°; C7-O8-C9-C10 -158° | 12.1
4: H20-N1-C2-C3 51°; N1-C2-C3-S4 -60°; C2-C3-S4-H24 -63°; N6-C7-O8-C9 -169°; C7-O8-C9-C10 -170° | 12.8
5: H20-N1-C2-C3 -66°; N1-C2-C3-S4 -59°; C2-C3-S4-H24 -171°; N6-C7-O8-C9 -90°; C7-O8-C9-C10 -165° | 14.6

O=C(CCO[C@H]1CCCCNC1)Oc1nncc2c[nH]nc12

1: O1-C2-C3-C4 -19°; C2-C3-C4-O5 -67°; C3-C4-O5-C6 179°; C4-O5-C6-C7 167°; O1-C2-O13-C14 -5°; hydrogen bond N11-H···O1 2.22 Å | 0.0
2: O1-C2-C3-C4 -108°; C2-C3-C4-O5 62°; C3-C4-O5-C6 -98°; C4-O5-C6-C7 150°; O1-C2-O13-C14 3° | 5.3
3: O1-C2-C3-C4 2°; C2-C3-C4-O5 177°; C3-C4-O5-C6 -179°; C4-O5-C6-C7 152°; O1-C2-O13-C14 4° | 7.1
4: O1-C2-C3-C4 114°; C2-C3-C4-O5 -50°; C3-C4-O5-C6 -78°; C4-O5-C6-C7 149°; O1-C2-O13-C14 4° | 11.5
5: O1-C2-C3-C4 -111°; C2-C3-C4-O5 177°; C3-C4-O5-C6 170°; C4-O5-C6-C7 69°; O1-C2-O13-C14 6° | 13.1

C#CC[C@H]1C=CC=CC1=O

1: C2-C3-C4-C5 61° | 0.0
2: C2-C3-C4-C5 -61° | 2.6
3: C2-C3-C4-C5 175° | 11.8